**Calculated conformers of C#C[C@@H]1CCC[C@H]1S(=O)(=O)CN(C)c1ccccc1SCCl (gas phase, atoms numbered as in the SMILES, hydrogens last, from a machine-learned potential, ±0.1 kcal/mol)**

{"conformer": "1", "shape": "C6-C7-S8-O9 75°; C7-S8-C11-N12 65°; S8-C11-N12-C13 88°; C11-N12-C14-C15 -40°; C18-C19-S20-C21 -3°", "delta_e_kcal_per_mol": 0.00}
{"conformer": "2", "shape": "C6-C7-S8-O9 -175°; C7-S8-C11-N12 -58°; S8-C11-N12-C13 -78°; C11-N12-C14-C15 25°; C18-C19-S20-C21 -113°", "delta_e_kcal_per_mol": 3.31}
{"conformer": "3", "shape": "C6-C7-S8-O9 39°; C7-S8-C11-N12 145°; S8-C11-N12-C13 58°; C11-N12-C14-C15 111°; C18-C19-S20-C21 -50°", "delta_e_kcal_per_mol": 3.71}
{"conformer": "4", "shape": "C6-C7-S8-O9 62°; C7-S8-C11-N12 155°; S8-C11-N12-C13 62°; C11-N12-C14-C15 119°; C18-C19-S20-C21 83°", "delta_e_kcal_per_mol": 3.91}
{"conformer": "5", "shape": "C6-C7-S8-O9 66°; C7-S8-C11-N12 154°; S8-C11-N12-C13 62°; C11-N12-C14-C15 122°; C18-C19-S20-C21 120°", "delta_e_kcal_per_mol": 4.79}